# Bond strengths, calculated (isolated molecules, 298.15 K, machine-learned potential, ±0.02 eV)

## CC(=O)CCC(C)Cl

bond	radicals formed	bond dissociation enthalpy (eV)
C-C	[CH3] (methyl radical) + CC(Cl)CC[C]=O	3.702
C-C	C[C]=O (acetyl radical) + [CH2]CC(C)Cl	3.689
C-C	[CH2]C(C)=O + [CH2]C(C)Cl	3.697
C-C	[CH2]CC(C)=O + C[CH]Cl	3.875
C-C	CC(=O)CC[CH]Cl + [CH3] (methyl radical)	3.879
C-Cl	C[CH]CCC(C)=O + [Cl] (chlorine atom)	3.772
C-H	[CH2]C(=O)CCC(C)Cl + [H] (hydrogen atom)	4.182
C-H	CC(=O)[CH]CC(C)Cl + [H] (hydrogen atom)	4.027
C-H	CC(=O)C[CH]C(C)Cl + [H] (hydrogen atom)	4.316
C-H	C[C](Cl)CCC(C)=O + [H] (hydrogen atom)	4.204
C-H	[CH2]C(Cl)CCC(C)=O + [H] (hydrogen atom)	4.411

## CC(=O)CCC(Cl)C(F)(F)F

bond	radicals formed	bond dissociation enthalpy (eV)
C-C	[CH3] (methyl radical) + O=[C]CCC(Cl)C(F)(F)F	3.727
C-C	C[C]=O (acetyl radical) + [CH2]CC(Cl)C(F)(F)F	3.691
C-C	[CH2]C(C)=O + [CH2]C(Cl)C(F)(F)F	3.729
C-C	[CH2]CC(C)=O + FC(F)(F)[CH]Cl	3.954
C-Cl	CC(=O)CC[CH]C(F)(F)F + [Cl] (chlorine atom)	3.590
C-C	CC(=O)CC[CH]Cl + F[C](F)F	4.116
C-F	CC(=O)CCC(Cl)[C](F)F + [F] (fluorine atom)	5.418
C-H	[CH2]C(=O)CCC(Cl)C(F)(F)F + [H] (hydrogen atom)	4.181
C-H	CC(=O)[CH]CC(Cl)C(F)(F)F + [H] (hydrogen atom)	4.055
C-H	CC(=O)C[CH]C(Cl)C(F)(F)F + [H] (hydrogen atom)	4.355
C-H	CC(=O)CC[C](Cl)C(F)(F)F + [H] (hydrogen atom)	4.273

## CC(=O)CCC(Cl)CC(=O)O

bond	radicals formed	bond dissociation enthalpy (eV)
C-C	[CH3] (methyl radical) + O=[C]CCC(Cl)CC(=O)O	3.700
C-C	C[C]=O (acetyl radical) + [CH2]CC(Cl)CC(=O)O	3.672
C-C	[CH2]C(C)=O + [CH2]C(Cl)CC(=O)O	3.698
C-C	[CH2]CC(C)=O + O=C(O)C[CH]Cl	3.881
C-Cl	CC(=O)CC[CH]CC(=O)O + [Cl] (chlorine atom)	3.618
C-C	CC(=O)CC[CH]Cl + [CH2]C(=O)O	3.649
C-C	[CH2]C(Cl)CCC(C)=O + O=[C]O	3.971
C-O	CC(=O)CCC(Cl)C[C]=O + [OH] (hydroxyl radical)	4.754
C-H	[CH2]C(=O)CCC(Cl)CC(=O)O + [H] (hydrogen atom)	4.184
C-H	CC(=O)[CH]CC(Cl)CC(=O)O + [H] (hydrogen atom)	3.987
C-H	CC(=O)C[CH]C(Cl)CC(=O)O + [H] (hydrogen atom)	4.336
C-H	CC(=O)CC[C](Cl)CC(=O)O + [H] (hydrogen atom)	4.087
C-H	CC(=O)CCC(Cl)[CH]C(=O)O + [H] (hydrogen atom)	4.115
O-H	CC(=O)CCC(Cl)CC([O])=O + [H] (hydrogen atom)	4.773

## CC(=O)CCC(Cl)c1ccc(C#N)cc1

bond	radicals formed	bond dissociation enthalpy (eV)
C-C	[CH3] (methyl radical) + N#Cc1ccc(C(Cl)CC[C]=O)cc1	3.727
C-C	C[C]=O (acetyl radical) + [CH2]CC(Cl)c1ccc(C#N)cc1	3.706
C-C	[CH2]C(C)=O + [CH2]C(Cl)c1ccc(C#N)cc1	3.734
C-C	[CH2]CC(C)=O + N#Cc1ccc([CH]Cl)cc1	3.376
C-Cl	CC(=O)CC[CH]c1ccc(C#N)cc1 + [Cl] (chlorine atom)	3.172
C-C	CC(=O)CC[CH]Cl + N#Cc1cc[c]cc1	4.397
C-C	CC(=O)CCC(Cl)c1cc[c]cc1 + [C]#N	5.809
C-H	[CH2]C(=O)CCC(Cl)c1ccc(C#N)cc1 + [H] (hydrogen atom)	4.181
C-H	CC(=O)[CH]CC(Cl)c1ccc(C#N)cc1 + [H] (hydrogen atom)	4.039
C-H	CC(=O)C[CH]C(Cl)c1ccc(C#N)cc1 + [H] (hydrogen atom)	4.319
C-H	CC(=O)CC[C](Cl)c1ccc(C#N)cc1 + [H] (hydrogen atom)	3.724
C-H	CC(=O)CCC(Cl)c1[c]cc(C#N)cc1 + [H] (hydrogen atom)	4.938
C-H	CC(=O)CCC(Cl)c1c[c]c(C#N)cc1 + [H] (hydrogen atom)	4.965